## Geometry, computed (isolated molecules, Å, at the energy minimum)

### COC(=O)C(=O)CC#N, C5H5NO3

14
COC(=O)C(=O)CC#N
C 0.388 -0.354 -0.213
C -0.454 0.831 0.277
C -2.543 1.536 1.391
O -0.087 1.967 0.166
O 1.517 0.036 -0.773
H -1.563 -0.295 1.716
H -2.343 -0.160 0.167
H 1.805 -1.632 -1.977
C 2.347 -1.037 -1.248
C -1.768 0.402 0.903
H 2.648 -1.668 -0.417
O 0.015 -1.493 -0.078
N -3.168 2.423 1.785
H 3.206 -0.556 -1.699

Rotational constants (GHz): 5.268, 0.824, 0.719

### COC(=O)C(=O)OC, C4H6O4

14
COC(=O)C(=O)OC
H 1.378 -2.955 0.506
O 0.532 1.555 0.607
O 1.482 -0.909 0.175
C 1.954 -2.240 -0.074
H -2.996 2.231 -0.228
H -1.859 2.479 1.129
O -0.529 -1.550 -0.607
C 0.209 -0.722 -0.148
H 2.993 -2.240 0.232
H -1.386 2.956 -0.511
C -1.956 2.238 0.074
H 1.861 -2.478 -1.131
O -1.478 0.909 -0.174
C -0.204 0.725 0.149

Rotational constants (GHz): 5.408, 1.252, 1.030

### COC(=O)C(=O)c1ccc(Cl)cc1, C9H7ClO3

20
COC(=O)C(=O)c1ccc(Cl)cc1
C 0.311 2.161 -0.551
C -1.458 -1.153 0.301
H 1.708 3.775 -0.818
C 1.208 0.146 0.434
H 3.303 0.207 0.923
O -2.087 -1.912 -0.587
C 0.128 0.852 -0.098
C -2.420 -3.226 -0.113
H -3.092 -3.153 0.737
O -2.157 0.848 -0.735
H 1.074 -0.859 0.803
C 1.554 2.763 -0.473
C 2.620 2.043 0.059
H -0.535 2.691 -0.963
C 2.460 0.741 0.512
Cl 4.175 2.787 0.159
C -1.222 0.257 -0.243
H -1.519 -3.756 0.185
O -1.147 -1.493 1.414
H -2.902 -3.719 -0.947

Rotational constants (GHz): 2.065, 0.303, 0.273

### COC(=O)C(=O)c1ccc([N+](=O)[O-])cc1, C9H7NO5

22
COC(=O)C(=O)c1ccc([N+](=O)[O-])cc1
C 1.872 1.394 -1.564
O 0.178 -2.405 -1.214
C -0.241 -1.519 -0.507
H 1.630 -0.662 -2.141
C -0.140 0.874 0.310
C -1.411 -1.819 0.433
O -2.387 -1.116 0.511
C -2.325 -3.352 1.919
N 2.020 3.714 -0.764
H -2.000 -4.258 2.413
O 2.896 3.894 -1.596
H 2.649 1.628 -2.274
C 1.419 2.373 -0.691
C 0.426 2.141 0.245
C 0.298 -0.131 -0.554
H -3.202 -3.538 1.305
O -1.223 -2.956 1.086
H 0.107 2.938 0.897
C 1.304 0.133 -1.487
H -0.930 0.679 1.018
H -2.549 -2.572 2.641
O 1.607 4.561 0.013

Rotational constants (GHz): 1.805, 0.263, 0.236

### COC(=O)C(N)=O, C3H5NO3

12
COC(=O)C(N)=O
C 1.222 1.734 -0.767
O 0.506 -1.438 1.774
H -2.058 -1.531 -0.059
C -0.304 -1.177 0.915
H -1.696 -2.618 1.261
H 1.245 1.377 -1.793
N -1.458 -1.833 0.686
O -0.940 0.241 -0.930
O 1.002 0.638 0.131
H 2.178 2.153 -0.481
C -0.126 -0.016 -0.075
H 0.428 2.469 -0.660

Rotational constants (GHz): 5.510, 2.019, 1.491